**Reaction enthalpies from bond strengths (calculated, gas phase, 298.15 K, bond dissociation enthalpies in kJ/mol, ±2 kJ/mol)**

C=CC(SC=CF)c1ccncc1 + hydrogen chloride (Cl) -> C=CC(Cl)(SC=CF)c1ccncc1 + hydrogen ([H][H])
Broken: C-H in C=CC(SC=CF)c1ccncc1 328.4, Cl-H in hydrogen chloride (Cl) 431.1
Formed: C-Cl in C=CC(Cl)(SC=CF)c1ccncc1 250.0, H-H in hydrogen ([H][H]) 435.4
ΔH = 759.5 - 685.4 = 74.1 kJ/mol

C=CC(SC=CO)C(=O)OC + water (O) -> vinyl alcohol (C=CO) + COC(=O)CSC=CO
Broken: C-C in C=CC(SC=CO)C(=O)OC 380.3, O-H in water (O) 496.4
Formed: C-O in vinyl alcohol (C=CO) 458.8, C-H in COC(=O)CSC=CO 375.2
ΔH = 876.7 - 834.0 = 42.7 kJ/mol

C=CC(SC=COC(C)=O)S(C)(=O)=O + hydrogen chloride (Cl) -> chloromethane (CCl) + C=CC(SC=COC=O)S(C)(=O)=O
Broken: C-C in C=CC(SC=COC(C)=O)S(C)(=O)=O 399.7, Cl-H in hydrogen chloride (Cl) 431.1
Formed: C-Cl in chloromethane (CCl) 349.7, C-H in C=CC(SC=COC=O)S(C)(=O)=O 416.6
ΔH = 830.8 - 766.3 = 64.5 kJ/mol

C=CC(SC=COc1ccccc1)S(C)=O + hydrogen sulfide (S) -> C=CC(SC=CS)S(C)=O + phenol (Oc1ccccc1)
Broken: C-O in C=CC(SC=COc1ccccc1)S(C)=O 339.5, S-H in hydrogen sulfide (S) 380.5
Formed: C-S in C=CC(SC=CS)S(C)=O 369.6, O-H in phenol (Oc1ccccc1) 366.6
ΔH = 720.0 - 736.2 = -16.2 kJ/mol